# Calculated electron affinities of radicals (isolated molecules, 298.15 K, ±0.5 kcal/mol)

| radical | anion | electron affinity (kcal/mol) |
| --- | --- | --- |
| CSc1cc(C([NH])=O)oc1OC(C)=O | CSc1cc(C([NH-])=O)oc1OC(C)=O | 74.5 |
| [CH2]C(=O)Oc1oc(C(N)=O)cc1SC | [CH2-]C(=O)Oc1oc(C(N)=O)cc1SC | 63.2 |
| CP(C)C([NH])CC(F)(F)F | CP(C)C([NH-])CC(F)(F)F | 35.3 |
| [O]C(=O)CNB(O)O | O=C([O-])CNB(O)O | 94.4 |
| O=C(O)[CH]NB(O)O | O=C(O)[CH-]NB(O)O | 34.7 |
| O=C(O)C[N]B(O)O | O=C(O)C[N-]B(O)O | 53.1 |
| [O]B(O)NCC(=O)O | O=C(O)CNB([O-])O | 83.1 |
| CP(C)[CH]C(=O)C(O)C(=O)O | CP(C)[CH-]C(=O)C(O)C(=O)O | 64.5 |
| CP(C)CC(=O)[C](O)C(=O)O | CP(C)CC(=O)[C-](O)C(=O)O | 61.8 |
| CP(C)CC(=O)C(O)C([O])=O | CP(C)CC(=O)C(O)C(=O)[O-] | 98.6 |
| [CH2]C(=O)CC(=O)OCCCO | [CH2-]C(=O)CC(=O)OCCCO | 61.3 |
| CC(=O)[CH]C(=O)OCCCO | CC(=O)[CH-]C(=O)OCCCO | 65.9 |
| CC(=O)CC(=O)OCCC[O] | CC(=O)CC(=O)OCCC[O-] | 57.7 |
| CC(C)(C[O])n1nnnc1C#N | CC(C)(C[O-])n1nnnc1C#N | 71.1 |
| [CH2]C(=O)OC1CCCCC1N | [CH2-]C(=O)OC1CCCCC1N | 44.8 |
| CC(=O)OC1CCCCC1[NH] | CC(=O)OC1CCCCC1[NH-] | 25.6 |
| N#Cc1cccnc1O[O] | N#Cc1cccnc1O[O-] | 63.4 |
| CSc1cccc(S(=O)(=O)[N]CC(N)=O)c1 | CSc1cccc(S(=O)(=O)[N-]CC(N)=O)c1 | 85.9 |
| CSc1cccc(S(=O)(=O)N[CH]C(N)=O)c1 | CSc1cccc(S(=O)(=O)N[CH-]C(N)=O)c1 | 48.7 |
| CSc1cccc(S(=O)(=O)NCC([NH])=O)c1 | CSc1cccc(S(=O)(=O)NCC([NH-])=O)c1 | 81.2 |